Computed isomers (isolated molecules, 298.15 K, machine-learned potential, ±1 kJ/mol)

**C8H14N2O2S**

| isomer | enthalpy above the lowest of these (kJ/mol) |
| --- | --- |
| O/N=C/[C@H]1CS[C@@H]2NCC[C@@H]2[C@H]1O | 0 |
| O/N=C/[C@H]1CS[C@@H]2NCC[C@H]2[C@@H]1O | 11 |
| O/N=C/[C@H]1CS[C@H]2NCC[C@H]2[C@H]1O | 11 |
| O/N=C/[C@H]1CS[C@H]2NCC[C@@H]2[C@@H]1O | 19 |

**C14H20OSi**

| isomer | enthalpy above the lowest of these (kJ/mol) |
| --- | --- |
| C[Si](C)(C)[C@H]1CC[C@@H](c2ccccc2)C1=O | 0 |
| C[Si](C)(C)[C@H]1CC[C@H](c2ccccc2)C1=O | 2 |